**Computed conformers (gas phase, atoms numbered as in the SMILES, hydrogens last, ±0.004 eV)**

O/N=C\[C@@H]1CCc2ccnnc21:

| conformer | shape | energy above the lowest (eV) |
| --- | --- | --- |
| 1 | H13-O1-N2-C3 -177°; N2-C3-C4-C5 -71° | 0.000 |
| 2 | H13-O1-N2-C3 -177°; N2-C3-C4-C5 -74° | 0.045 |
| 3 | H13-O1-N2-C3 175°; N2-C3-C4-C5 65° | 0.093 |

CC(=O)O[C@@H](CC(C)(C)C)C(=O)O:

| conformer | shape | energy above the lowest (eV) |
| --- | --- | --- |
| 1 | C1-C2-O4-C5 176°; C2-O4-C5-C6 172°; O4-C5-C6-C7 -79°; C5-C6-C7-C8 -63°; O4-C5-C11-O12 -18° | 0.000 |
| 2 | C1-C2-O4-C5 179°; C2-O4-C5-C6 171°; O4-C5-C6-C7 -77°; C5-C6-C7-C8 -63°; O4-C5-C11-O12 165° | 0.033 |
| 3 | C1-C2-O4-C5 177°; C2-O4-C5-C6 162°; O4-C5-C6-C7 -85°; C5-C6-C7-C8 -69°; O4-C5-C11-O12 174° | 0.034 |
| 4 | C1-C2-O4-C5 173°; C2-O4-C5-C6 162°; O4-C5-C6-C7 67°; C5-C6-C7-C8 68°; O4-C5-C11-O12 -9° | 0.057 |
| 5 | C1-C2-O4-C5 179°; C2-O4-C5-C6 86°; O4-C5-C6-C7 -158°; C5-C6-C7-C8 69°; O4-C5-C11-O12 -95° | 0.098 |

C=C(C)COCC(N)=O:

| conformer | shape | energy above the lowest (eV) |
| --- | --- | --- |
| 1 | C1-C2-C4-O5 -123°; C2-C4-O5-C6 71°; C4-O5-C6-C7 85°; O5-C6-C7-N8 14°; C6-C7-N8-H19 6° | 0.000 |
| 2 | C1-C2-C4-O5 123°; C2-C4-O5-C6 175°; C4-O5-C6-C7 175°; O5-C6-C7-N8 -8°; C6-C7-N8-H19 179° | 0.001 |
| 3 | C1-C2-C4-O5 8°; C2-C4-O5-C6 81°; C4-O5-C6-C7 -168°; O5-C6-C7-N8 8°; C6-C7-N8-H19 -8° | 0.008 |
| 4 | C1-C2-C4-O5 0°; C2-C4-O5-C6 170°; C4-O5-C6-C7 -82°; O5-C6-C7-N8 -15°; C6-C7-N8-H19 -3° | 0.009 |
| 5 | C1-C2-C4-O5 9°; C2-C4-O5-C6 81°; C4-O5-C6-C7 85°; O5-C6-C7-N8 13°; C6-C7-N8-H19 8° | 0.027 |

COc1nnc2c(C(C)(C)C)nncc2n1:

| conformer | shape | energy above the lowest (eV) |
| --- | --- | --- |
| 1 | C1-O2-C3-N4 -180°; C6-C7-C8-C9 -179° | 0.000 |
| 2 | C1-O2-C3-N4 0°; C6-C7-C8-C9 -180° | 0.050 |

CS[C@@H](C(N)=O)C(=O)N(c1cc(C)no1)S(=O)(=O)c1nnon1:

| conformer | shape | energy above the lowest (eV) |
| --- | --- | --- |
| 1 | C1-S2-C3-C4 -53°; S2-C3-C4-N5 -49°; C3-C4-N5-H28 10°; S2-C3-C7-O8 -21°; C3-C7-N9-C10 -174° | 0.000 |
| 2 | C1-S2-C3-C4 -55°; S2-C3-C4-N5 -43°; C3-C4-N5-H28 13°; S2-C3-C7-O8 -43°; C3-C7-N9-C10 16° | 0.015 |
| 3 | C1-S2-C3-C4 -67°; S2-C3-C4-N5 87°; C3-C4-N5-H28 175°; S2-C3-C7-O8 -88°; C3-C7-N9-C10 22°; hydrogen bond N5-H···O8 2.03 Å | 0.078 |
| 4 | C1-S2-C3-C4 145°; S2-C3-C4-N5 -10°; C3-C4-N5-H28 -178°; S2-C3-C7-O8 92°; C3-C7-N9-C10 11° | 0.134 |
| 5 | C1-S2-C3-C4 155°; S2-C3-C4-N5 -34°; C3-C4-N5-H28 176°; S2-C3-C7-O8 109°; C3-C7-N9-C10 -172° | 0.142 |

N#CC1=C[C@@H](c2cccs2)C1:

| conformer | shape | energy above the lowest (eV) |
| --- | --- | --- |
| 1 | C4-C5-C6-C7 -140° | 0.000 |
| 2 | C4-C5-C6-C7 17° | 0.009 |
| 3 | C4-C5-C6-C7 156° | 0.064 |